Isomers, computed (gas phase, 298.15 K)

**C12H12OS2 (±3 kJ/mol)**

| isomer | ΔH relative to the lowest isomer listed (kJ/mol) |
| --- | --- |
| c1ccc(CSSCc2ccco2)cc1 | 0 |
| COc1ccc(-c2ccc(SC)s2)cc1 | 11 |
| C[S@@](=O)Cc1cccc(-c2cccs2)c1 | 20 |
| c1ccc(OCSCc2cccs2)cc1 | 23 |
| Cc1ccc(-c2ccc([S@@](C)=O)s2)cc1 | 33 |
| C[S@@](=O)[C@H](c1ccccc1)c1cccs1 | 41 |

**C6H6FNS (±1.7 kJ/mol)**

| isomer | ΔH relative to the lowest isomer listed (kJ/mol) |
| --- | --- |
| CSc1ccc(F)cn1 | 0 |
| CSc1cnccc1F | 10 |
| CSc1ccncc1F | 16 |
| FC/N=C/c1cccs1 | 35 |
| N=C(CF)c1cccs1 | 40 |
| Fc1csc(C2CC2)n1 | 67 |

**C7H6N4O (±2 kJ/mol)**

| isomer | ΔH relative to the lowest isomer listed (kJ/mol) |
| --- | --- |
| [N-]=[N+]=Cc1ncccc1C(N)=O | 0 |
| [N-]=[N+]=NC(=O)Cc1ccncc1 | 59 |

**C8H13NO (±0.8 kJ/mol)**

| isomer | ΔH relative to the lowest isomer listed (kJ/mol) |
| --- | --- |
| C=C[C@@H](C=O)/C=C/N(C)C | 0 |
| C=C[C@@H](C=O)/C=C\N(C)C | 18 |